Vibrations of CC(=O)N[C@@H]1C=CCC[C@H]1F, C8H12FNO (calculated, gas phase, harmonic):

Frequencies (harmonic, cm-1): 48, 58, 71, 83, 166, 190, 240, 302, 337, 384, 415, 430, 531, 550, 598, 633, 655, 719, 775, 847, 904, 925, 971, 991, 996, 1000, 1026, 1060, 1082, 1093, 1138, 1148, 1166, 1213, 1262, 1271, 1335, 1351, 1366, 1387, 1387, 1404, 1418, 1440, 1476, 1479, 1490, 1496, 1532, 1705, 1750, 3042, 3045, 3054, 3072, 3081, 3097, 3105, 3129, 3157, 3164, 3178, 3648
Zero-point energy: 508.8 kJ/mol
Entropy at 298.15 K (vibrations below 60 cm^-1 counted as 60): 437.6 J/(mol K)
Rotational constants (GHz): 2.050, 0.701, 0.627